# Enthalpies of isomers, calculated (isolated molecules, 298.15 K)

## C11H10N2O (±0.2 kcal/mol)

isomer,relative enthalpy (kcal/mol)
N#CC/C=C\[C@@H](C=O)c1ccncc1,0.0
N#CC/C=C/[C@@H](C=O)c1ccncc1,0.1

## C12H8N2 (±0.6 kcal/mol)

isomer,relative enthalpy (kcal/mol)
c1ccc2cc3ncncc3cc2c1,0.0
c1cnc2cc3ccncc3cc2c1,2.7
N#Cc1cncc(-c2ccccc2)c1,11.5
N#Cc1ccc(-c2ccccc2)cn1,12.2

## C7H9F3N2O (±0.2 kcal/mol)

isomer,relative enthalpy (kcal/mol)
CO/C(CC(F)(F)F)=N/CCC#N,0.0
CO/C(CC(F)(F)F)=N\CCC#N,4.3